Geometry and vibrations of CC(C)NC(=O)[C@H]1C[C@H]1C(C)(C)C, C11H21NO (calculated, isolated molecules, Å, at the energy minimum)

Harmonic vibrations (cm^-1): 25, 53, 58, 95, 122, 165, 219, 230, 237, 239, 272, 282, 295, 302, 310, 345, 364, 381, 402, 411, 424, 481, 504, 532, 660, 694, 797, 835, 844, 873, 893, 935, 945, 952, 953, 964, 968, 978, 1030, 1040, 1060, 1077, 1091, 1130, 1163, 1167, 1186, 1208, 1224, 1243, 1245, 1263, 1318, 1348, 1386, 1397, 1402, 1405, 1409, 1422, 1433, 1436, 1486, 1489, 1490, 1494, 1497, 1501, 1506, 1512, 1513, 1518, 1532, 1549, 1730, 3021, 3024, 3030, 3032, 3034, 3076, 3093, 3097, 3098, 3105, 3105, 3114, 3115, 3125, 3130, 3133, 3147, 3149, 3158, 3243, 3637
Zero-point energy: 192.4 kcal/mol
Entropy at 298.15 K (vibrations below 60 cm^-1 counted as 60): 509.4 J/(mol K)
Rotational constants (GHz): 1.444, 0.443, 0.404

34
C11H21NO
C -2.0468 -3.7676 0.3443
C -1.9011 -2.2842 0.6314
C -1.3618 -2.0261 2.0313
N -1.0443 -1.6913 -0.3844
C -1.0572 -0.3596 -0.6504
O -1.8342 0.4007 -0.0912
C -0.0712 0.0643 -1.6872
C -0.1660 1.4530 -2.2583
C 1.0208 1.0957 -1.4249
C 1.3842 1.7328 -0.0840
C 0.3056 2.6616 0.4695
C 1.7014 0.6364 0.9327
C 2.6473 2.5643 -0.3255
H -1.0766 -4.2664 0.3993
H -2.4674 -3.9361 -0.6458
H -2.6989 -4.2324 1.0813
H -2.8686 -1.7919 0.5354
H -0.3871 -2.5001 2.1568
H -1.2590 -0.9568 2.2035
H -2.0406 -2.4327 2.7809
H -0.3237 -2.2564 -0.7979
H 0.2227 -0.7274 -2.3637
H -0.0492 1.5748 -3.3243
H -0.9233 2.0651 -1.7911
H 1.9082 0.8553 -2.0003
H -0.6348 2.1424 0.6337
H 0.1272 3.4925 -0.2139
H 0.6461 3.0789 1.4187
H 0.8117 0.0565 1.1770
H 2.4586 -0.0466 0.5424
H 2.0838 1.0725 1.8571
H 2.4675 3.3259 -1.0856
H 3.4746 1.9361 -0.6601
H 2.9522 3.0669 0.5932